Geometry of C=C[C@@H]1C[C@@H](C(F)(F)F)OC1=O, C7H7F3O2 (computed, gas phase, Å, at the energy minimum)

19
C7H7F3O2
H -0.5970 0.6157 1.3332
F 1.9203 -2.8417 1.2526
C 0.9591 -1.2397 -0.1868
C -1.2931 -0.9813 0.1825
O -2.4278 -1.3133 0.3220
F 1.1834 -1.0329 2.1601
C -1.2487 2.4191 -1.1493
C 1.7650 -1.5362 1.0661
H 1.4987 -1.6824 -1.0209
C -0.7000 0.4176 0.2617
C -1.6213 1.4390 -0.3300
H 1.4447 0.8760 0.0661
H -1.9737 3.1226 -1.5298
F 2.9802 -0.9867 0.9631
H -0.2217 2.5546 -1.4596
O -0.3015 -1.8869 -0.0801
H 0.6192 0.4668 -1.4403
C 0.6729 0.2512 -0.3747
H -2.6587 1.3382 -0.0359

Rotational constants (GHz): 1.700, 0.649, 0.539